Calculated enthalpies of homolysis of COCc1nnns1 (isolated molecules, 298.15 K, ±0.5 kcal/mol)

| bond | radicals formed | enthalpy of homolysis (kcal/mol) |
| --- | --- | --- |
| C-O | C[O] (methoxy radical) + [CH2]c1nnns1 | 74.8 |
| C-H | CO[CH]c1nnns1 + [H] (hydrogen atom) | 82.9 |
| C-O | [CH3] (methyl radical) + [O]Cc1nnns1 | 85.3 |
| C-H | [CH2]OCc1nnns1 + [H] (hydrogen atom) | 97.6 |
| C-C | [CH2]OC + [c]1nnns1 | 104.3 |